Distorted molecules, calculated positions (nm) and forces (kJ/mol/nm, ±9). Atoms in the order of the SMILES, hydrogens last

# COC[C@H]1C(=O)N[C@@H]1CCO

Energy above the relaxed shape: 54.6 kJ/mol

atom x y z Fx Fy Fz
C1 -0.3005 -0.0635 -0.0625 -894 -2971 -340
O2 -0.1641 -0.0628 -0.0346 87 105 -82
C3 -0.0962 0.0120 -0.1311 1652 479 -414
C4 0.0532 0.0046 -0.1000 -607 1570 726
C5 0.1441 0.1029 -0.1740 102 -533 -2968
O6 0.1695 0.1217 -0.2933 -319 -15 1984
N7 0.1870 0.1568 -0.0587 2407 2987 -327
C8 0.1030 0.0877 0.0277 -1171 -3564 1101
C9 0.1700 0.0006 0.1387 -194 2757 -611
C10 0.0775 -0.0781 0.2207 -2343 -205 330
O11 0.0159 -0.1844 0.1481 743 -426 618
H12 -0.3239 -0.1136 -0.1621 410 435 1051
H13 -0.3507 -0.1218 0.0177 331 379 -566
H14 -0.3426 0.0315 -0.0664 -547 1878 46
H15 -0.1100 -0.0271 -0.2329 -305 18 196
H16 -0.1258 0.1183 -0.1291 -210 -271 -22
H17 0.0894 -0.0947 -0.1005 347 -989 -27
H18 0.2457 0.2414 -0.0416 -769 -1193 -334
H19 0.0197 0.1412 0.0675 -482 726 456
H20 0.2431 -0.0605 0.0933 922 -715 -469
H21 0.2189 0.0738 0.2043 251 -228 35
H22 -0.0033 -0.0146 0.2657 574 -175 -387
H23 0.1279 -0.1201 0.3059 305 -460 173
H24 -0.0528 -0.1517 0.0905 -289 413 -168

# CS/C=C/C(=O)OCc1ccco1

Energy above the relaxed shape: 111.2 kJ/mol

atom x y z Fx Fy Fz
C1 0.3733 0.2687 0.2442 -548 -1564 -1347
S2 0.3559 0.0869 0.2326 -77 127 -156
C3 0.2352 0.0803 0.1100 -1628 560 -1539
C4 0.1817 -0.0309 0.0499 506 3874 494
C5 0.0815 -0.0169 -0.0532 -2666 2747 -1595
O6 0.0253 0.0878 -0.0994 2195 -2483 1658
O7 0.0420 -0.1368 -0.0958 -416 -726 -271
C8 -0.0614 -0.1366 -0.1971 -1331 -243 -55
C9 -0.2058 -0.1276 -0.1426 2970 2610 -235
C10 -0.2823 -0.0168 -0.1129 -618 -3027 433
C11 -0.3959 -0.0753 -0.0438 -1470 4809 -610
C12 -0.3786 -0.2023 -0.0404 222 -6352 1525
O13 -0.2545 -0.2397 -0.0929 -1794 -406 300
H14 0.4126 0.3038 0.1484 -508 317 376
H15 0.2808 0.3044 0.2829 -722 688 -421
H16 0.4415 0.2822 0.3200 1772 390 1484
H17 0.1908 0.1789 0.0727 788 -1236 621
H18 0.2134 -0.1226 0.0778 722 -2797 554
H19 -0.0562 -0.2352 -0.2464 415 565 127
H20 -0.0425 -0.0519 -0.2637 -108 -401 16
H21 -0.2717 0.0835 -0.1352 576 1471 -457
H22 -0.4871 -0.0188 -0.0149 890 -663 -56
H23 -0.4344 -0.2916 0.0049 826 1740 -849